Calculated bonds broken and formed (isolated molecules, 298.15 K, bond dissociation enthalpies in kJ/mol, from a machine-learned potential, ±2 kJ/mol):

CCC(=O)N(C)C + N → CCC(N)=O + CNC; broken C-N in CCC(=O)N(C)C 376, N-H in N 449; formed C-N in CCC(N)=O 410, N-H in CNC 393; ΔH 825 - 803 = 22 kJ/mol

COC(=O)CC(N)CN + OO → COC(=O)CC(N)O + NCO; broken C-C in COC(=O)CC(N)CN 320, O-O in OO 210; formed C-O in COC(=O)CC(N)O 398, C-O in NCO 387; ΔH 530 - 785 = -255 kJ/mol